Computed bonds broken and formed (isolated molecules, 298.15 K, bond dissociation enthalpies in kJ/mol, ±2 kJ/mol)

C#Cc1nc(C=C)cs1 + hydrogen fluoride, F -> C=Cc1csc(F)n1 + acetylene, C#C
Broken: C-C in C#Cc1nc(C=C)cs1 570.6, F-H in hydrogen fluoride, F 570.3
Formed: C-F in C=Cc1csc(F)n1 514.7, C-H in acetylene, C#C 557.2
ΔH = 1140.9 - 1071.9 = 69.0 kJ/mol

CC=C=CC(C)C + bromine, BrBr -> CC=C=CBr + CC(C)Br
Broken: C-C in CC=C=CC(C)C 324.6, Br-Br in bromine, BrBr 192.5
Formed: C-Br in CC=C=CBr 240.4, C-Br in CC(C)Br 297.8
ΔH = 517.1 - 538.2 = -21.1 kJ/mol

C=CBCS(C)=O + chlorine, ClCl -> C=CBC(Cl)S(C)=O + hydrogen chloride, Cl
Broken: C-H in C=CBCS(C)=O 370.9, Cl-Cl in chlorine, ClCl 242.0
Formed: C-Cl in C=CBC(Cl)S(C)=O 291.5, H-Cl in hydrogen chloride, Cl 431.1
ΔH = 612.9 - 722.6 = -109.7 kJ/mol